Computed deprotonation enthalpies of CC(CCl)C(N)=O (isolated molecules, 298.15 K, ±0.019 eV):

ion formed: atom | deprotonation enthalpy (eV)
CC(CCl)C([NH-])=O: N | 15.311